**Computed reaction energies (gas phase, 298.15 K, ±0.7 kcal/mol)**

reaction: type; heat of reaction (kcal/mol); ΔG (kcal/mol)
C=CC(CO)OC=CCN + 1,3-butadiene, C=CC=C ⇌ NCC=COC(CO)C1CC=CCC1: Diels-Alder reaction with 1,3-butadiene; -37.2; -23.1
C=CC(CO)OC=CCN + chlorine, ClCl ⇌ C=CC(CO)OC=CC(N)Cl + hydrogen chloride, Cl: chlorination of a saturated carbon; -33.0; -33.0
C=CC(CO)OC=CCN + water, O ⇌ C=CC(CO)OC(O)CCN: addition of water to the C=C bond; -14.6; -2.3
C=CC(CO)OC=CCN + bromine, BrBr ⇌ C=CC(CO)OC(Br)C(Br)CN: addition of bromine to the C=C bond; -31.7; -19.4
C=CC(CO)OC=CCN + hydrogen bromide, Br ⇌ NCC=COC(CO)CCBr: addition of hydrogen bromide to the C=C bond; -14.0; -4.7
C=CC(CO)OC=CCN ⇌ C=CC(=C)OC=CCN + water, O: loss of water; 5.6; -6.7
C=CC(CO)OC=CCN + methane, C ⇌ C=CC(C)OC=CCN + methanol, CO: exchange of groups with methane; 9.3; 6.2
C=CC(CO)OC=CCN + hydrogen bromide, Br ⇌ C=CC(CO)OCC(Br)CN: addition of hydrogen bromide to the C=C bond; -13.7; -3.8
C=CC(COC)OC=CCl + 1,3-butadiene, C=CC=C ⇌ C=CC(COC)OC1CC=CCC1Cl: Diels-Alder reaction with 1,3-butadiene; -41.8; -26.8
C=CC(COC)OC=CCl + hydrogen, [H][H] ⇌ C=CC(COC)OCCCl: hydrogenation of the C=C bond; -27.6; -19.7
C=CC(COC)OC=CCl + chlorine, ClCl ⇌ C=CC(OC=CCl)C(Cl)OC + hydrogen chloride, Cl: chlorination of a saturated carbon; -31.8; -31.2
C=CC(COC)OC=CCl + bromine, BrBr ⇌ C=CC(COC)OC(Br)C(Cl)Br: addition of bromine to the C=C bond; -25.6; -13.4
C=CC(COC)OC=CCl + hydrogen chloride, Cl ⇌ COCC(OC=CCl)C(C)Cl: addition of hydrogen chloride to the C=C bond; -15.9; -4.8
C=CC(COC)OC=CCl + chlorine, ClCl ⇌ C=CC(COCCl)OC=CCl + hydrogen chloride, Cl: chlorination of a saturated carbon; -31.9; -31.1
C=CC(COC)OC=CCl + hydrogen bromide, Br ⇌ C=CC(COC)OC(Br)CCl: addition of hydrogen bromide to the C=C bond; -19.0; -8.1
C=CC(COC)OC=CCl + 1,3-butadiene, C=CC=C ⇌ COCC(OC=CCl)C1CC=CCC1: Diels-Alder reaction with 1,3-butadiene; -40.0; -25.2